## Bond lengths and angles (computed, gas phase, atoms numbered as in the SMILES, hydrogens last)

### CC[C@@H]1CC[C@H](CN)C[C@H]1SC

bond	length (Å)
C1-C2	1.524
C2-C3	1.533
C3-C4	1.531
C4-C5	1.526
C5-C6	1.527
C6-C7	1.524
C7-N8	1.465
C6-C9	1.527
C9-C10	1.529
C10-S11	1.824
S11-C12	1.800
C10-C3	1.536

angle	value (degrees)
C1-C2-C3	113.9
C2-C3-C4	111.7
C2-C3-C10	112.0
C4-C3-C10	110.4
C3-C4-C5	112.5
C4-C5-C6	111.0
C5-C6-C7	112.2
C5-C6-C9	110.0
C7-C6-C9	111.6
C6-C7-N8	111.8
C6-C9-C10	112.6
C9-C10-S11	108.6
C9-C10-C3	111.9
S11-C10-C3	112.4

### COCC[C@@](N)(O)C(C)(C)C

bond	length (Å)
C1-O2	1.411
O2-C3	1.421
C3-C4	1.514
C4-C5	1.537
C5-N6	1.453
C5-O7	1.430
C5-C8	1.554
C8-C9	1.529
C8-C10	1.533
C8-C11	1.529

angle	value (degrees)
C1-O2-C3	111.9
O2-C3-C4	109.5
C3-C4-C5	114.5
C4-C5-N6	108.6
C4-C5-O7	108.8
C4-C5-C8	112.3
N6-C5-O7	112.1
N6-C5-C8	109.5
O7-C5-C8	105.6
C5-C8-C9	110.2
C5-C8-C10	109.5
C5-C8-C11	111.5
C9-C8-C10	108.1
C9-C8-C11	109.0

### C#Cc1oc(N)c(/C=N/O)c1CO

bond	length (Å)
C1#C2	1.208
C2-C3	1.408
C3:O4	1.387
O4:C5	1.344
C5-N6	1.357
C5:C7	1.373
C7-C8	1.441
C8=N9	1.283
N9-O10	1.404
C7:C11	1.436
C11-C12	1.490
C12-O13	1.422
C11:C3	1.360

angle	value (degrees)
C1-C2-C3	178.7
C2-C3-O4	117.7
C2-C3-C11	132.3
O4-C3-C11	110.0
C3-O4-C5	106.5
O4-C5-N6	117.4
O4-C5-C7	111.6
N6-C5-C7	130.9
C5-C7-C8	126.3
C5-C7-C11	105.3
C8-C7-C11	128.4
C7-C8-N9	120.1
C8-N9-O10	110.2
C7-C11-C12	127.1

### COC(=O)c1cccc(C(C)C)c1O

bond	length (Å)
C1-O2	1.433
O2-C3	1.334
C3=O4	1.222
C3-C5	1.468
C5:C6	1.402
C6:C7	1.378
C7:C8	1.399
C8:C9	1.386
C9-C10	1.511
C10-C11	1.531
C10-C12	1.523
C9:C13	1.408
C13-O14	1.345
C13:C5	1.405

angle	value (degrees)
C1-O2-C3	114.7
O2-C3-O4	121.9
O2-C3-C5	113.9
O4-C3-C5	124.2
C3-C5-C6	121.2
C3-C5-C13	119.0
C6-C5-C13	119.7
C5-C6-C7	120.1
C6-C7-C8	119.6
C7-C8-C9	122.1
C8-C9-C10	123.4
C8-C9-C13	117.9
C10-C9-C13	118.7
C9-C10-C11	110.1